Computed bonds broken and formed (gas phase, 298.15 K, bond dissociation enthalpies in kJ/mol, ±2 kJ/mol)

CC(=O)N=CC=CC(=O)O + Cl (hydrogen chloride) → O=C(O)C=CC=NC(=O)CCl + [H][H] (hydrogen); broken C-H in CC(=O)N=CC=CC(=O)O 404.7, Cl-H in Cl (hydrogen chloride) 431.1; formed C-Cl in O=C(O)C=CC=NC(=O)CCl 315.6, H-H in [H][H] (hydrogen) 435.4; ΔH 835.8 - 751.0 = 84.8 kJ/mol